**Effects of one substituent, calculated (gas phase, 298.15 K, ±0.6 kcal/mol)**

**Bond dissociation enthalpy**

substituent      molecule                        product                             bond dissociation enthalpy (kcal/mol)
acetyl           CC(=O)CNC(=O)C(N)OC(C)=O        CC(=O)CN[C]=O + CC(=O)O[CH]N        83.0
acetoxy          CC(=O)OCNC(=O)C(N)OC(C)=O       CC(=O)OCN[C]=O + CC(=O)O[CH]N       83.9
fluoro           CC(=O)OC(N)C(=O)NCF             CC(=O)O[CH]N + O=[C]NCF             84.8
aminomethyl      CC(=O)OC(N)C(=O)NCCN            CC(=O)O[CH]N + NCCN[C]=O            84.8
dimethylamino    CC(=O)OC(N)C(=O)NCN(C)C         CC(=O)O[CH]N + CN(C)CN[C]=O         85.0
tert-butyl       CC(=O)OC(N)C(=O)NCC(C)(C)C      CC(=O)O[CH]N + CC(C)(C)CN[C]=O      85.0
phenyl           CC(=O)OC(N)C(=O)NCc1ccccc1      CC(=O)O[CH]N + O=[C]NCc1ccccc1      85.1
cyclopropyl      CC(=O)OC(N)C(=O)NCC1CC1         CC(=O)O[CH]N + O=[C]NCC1CC1         85.2
ethyl            CCCNC(=O)C(N)OC(C)=O            CCCN[C]=O + CC(=O)O[CH]N            85.3
hydroxy          CC(=O)OC(N)C(=O)NCO             CC(=O)O[CH]N + O=[C]NCO             85.3
mercapto         CC(=O)OC(N)C(=O)NCS             CC(=O)O[CH]N + O=[C]NCS             85.4
isopropyl        CC(=O)OC(N)C(=O)NCC(C)C         CC(=O)O[CH]N + CC(C)CN[C]=O         85.4
formyl           CC(=O)OC(N)C(=O)NCC=O           CC(=O)O[CH]N + O=[C]NCC=O           85.5
chloro           CC(=O)OC(N)C(=O)NCCl            CC(=O)O[CH]N + O=[C]NCCl            85.5
methylthio       CSCNC(=O)C(N)OC(C)=O            CSCN[C]=O + CC(=O)O[CH]N            85.6
carbamoyl        CC(=O)OC(N)C(=O)NCC(N)=O        CC(=O)O[CH]N + NC(=O)CN[C]=O        85.7
vinyl            C=CCNC(=O)C(N)OC(C)=O           C=CCN[C]=O + CC(=O)O[CH]N           85.7
amino            CC(=O)OC(N)C(=O)NCN             CC(=O)O[CH]N + NCN[C]=O             85.7
methyl           CCNC(=O)C(N)OC(C)=O             CCN[C]=O + CC(=O)O[CH]N             85.8
methoxycarbonyl  COC(=O)CNC(=O)C(N)OC(C)=O       COC(=O)CN[C]=O + CC(=O)O[CH]N       85.8
ethynyl          C#CCNC(=O)C(N)OC(C)=O           C#CCN[C]=O + CC(=O)O[CH]N           85.8
H                CNC(=O)C(N)OC(C)=O              CN[C]=O + CC(=O)O[CH]N              86.0
carboxy          CC(=O)OC(N)C(=O)NCC(=O)O        CC(=O)O[CH]N + O=[C]NCC(=O)O        86.0
methoxy          COCNC(=O)C(N)OC(C)=O            COCN[C]=O + CC(=O)O[CH]N            86.1
hydroxymethyl    CC(=O)OC(N)C(=O)NCCO            CC(=O)O[CH]N + O=[C]NCCO            86.4
trifluoromethyl  CC(=O)OC(N)C(=O)NCC(F)(F)F      CC(=O)O[CH]N + O=[C]NCC(F)(F)F      86.6
acetamido        CC(=O)NCNC(=O)C(N)OC(C)=O       CC(=O)NCN[C]=O + CC(=O)O[CH]N       86.9
bromo            CC(=O)OC(N)C(=O)NCBr            CC(=O)O[CH]N + O=[C]NCBr            87.0
methylsulfonyl   CC(=O)OC(N)C(=O)NCS(C)(=O)=O    CC(=O)O[CH]N + CS(=O)(=O)CN[C]=O    87.1
cyano            CC(=O)OC(N)C(=O)NCC#N           CC(=O)O[CH]N + N#CCN[C]=O           87.2
nitro            CC(=O)OC(N)C(=O)NC[N+](=O)[O-]  CC(=O)O[CH]N + O=[C]NC[N+](=O)[O-]  87.3
benzyl           CC(=O)OC(N)C(=O)NCCc1ccccc1     CC(=O)O[CH]N + O=[C]NCCc1ccccc1     87.4

substituent     molecule                 product                           bond dissociation enthalpy (kcal/mol)
phenyl          O=C(O)C(Br)Cc1ccccc1     O=C(O)C(Br)[CH]c1ccccc1 + [H]     87.5
4-fluorophenyl  O=C(O)C(Br)Cc1ccc(F)cc1  O=C(O)C(Br)[CH]c1ccc(F)cc1 + [H]  88.3
mercapto        O=C(O)C(Br)CS            O=C(O)C(Br)[CH]S + [H]            92.1
silyl           O=C(O)C(Br)C[SiH3]       O=C(O)C(Br)[CH][SiH3] + [H]       95.8
aminomethyl     NCCC(Br)C(=O)O           NC[CH]C(Br)C(=O)O + [H]           98.0
H               CC(Br)C(=O)O             [CH2]C(Br)C(=O)O + [H]            99.8

**Deprotonation enthalpy**

substituent  molecule                      product                           deprotonation enthalpy (kcal/mol)
cyano        N#CCC(=O)C(=O)CC(F)(F)F       N#C[CH-]C(=O)C(=O)CC(F)(F)F       318.7
4-pyridyl    O=C(Cc1ccncc1)C(=O)CC(F)(F)F  O=C([CH-]c1ccncc1)C(=O)CC(F)(F)F  323.2
2-thienyl    O=C(Cc1cccs1)C(=O)CC(F)(F)F   O=C([CH-]c1cccs1)C(=O)CC(F)(F)F   327.8
2-furyl      O=C(Cc1ccco1)C(=O)CC(F)(F)F   O=C([CH-]c1ccco1)C(=O)CC(F)(F)F   328.4
2-oxopropyl  CC(=O)CCC(=O)C(=O)CC(F)(F)F   CC(=O)C[CH-]C(=O)C(=O)CC(F)(F)F   337.0
H            CC(=O)C(=O)CC(F)(F)F          [CH2-]C(=O)C(=O)CC(F)(F)F         346.1